Conformers of Fc1cc2n[nH]c(OC3(Cl)CCNCC3)c2cn1, calculated (isolated molecules, atoms numbered as in the SMILES, hydrogens last, machine-learned potential, ±0.4 kJ/mol)

conformer: shape | relative energy (kJ/mol)
1: N6-C7-O8-C9 -60°; C7-O8-C9-Cl10 76°; O8 on C9 axial; Cl10 on C9 equatorial | 0.00
2: N6-C7-O8-C9 79°; C7-O8-C9-Cl10 -75°; O8 on C9 equatorial; Cl10 on C9 axial | 1.08
3: N6-C7-O8-C9 78°; C7-O8-C9-Cl10 -75°; O8 on C9 equatorial; Cl10 on C9 axial | 4.02
4: N6-C7-O8-C9 94°; C7-O8-C9-Cl10 -56°; O8 on C9 axial; Cl10 on C9 equatorial | 5.54
5: N6-C7-O8-C9 99°; C7-O8-C9-Cl10 70°; O8 on C9 equatorial; Cl10 on C9 axial | 10.85